Reaction enthalpies from bond strengths, calculated (isolated molecules, 298.15 K, bond dissociation enthalpies in kJ/mol, ±1.9 kJ/mol)

C=C(C)C1C=C1F + hydrogen bromide, Br -> C=C(C)C1C=C1Br + hydrogen fluoride, F
Broken: C-F in C=C(C)C1C=C1F 466.4, Br-H in hydrogen bromide, Br 364.7
Formed: C-Br in C=C(C)C1C=C1Br 305.4, F-H in hydrogen fluoride, F 570.3
ΔH = 831.1 - 875.7 = -44.6 kJ/mol